Computed bond strengths (isolated molecules, 298.15 K, some bonds left out, ±1.8 kJ/mol):

O=C(CO)OCS

{"bond": "C-C", "radicals_formed": "O=[C]OCS + [CH2]O", "bond_dissociation_enthalpy_kj_per_mol": 382}
{"bond": "C-O", "radicals_formed": "[CH2]C(=O)OCS + [OH] (hydroxyl radical)", "bond_dissociation_enthalpy_kj_per_mol": 378}
{"bond": "C-O", "radicals_formed": "O=[C]CO + [O]CS", "bond_dissociation_enthalpy_kj_per_mol": 421}
{"bond": "C-O", "radicals_formed": "[O]C(=O)CO + [CH2]S", "bond_dissociation_enthalpy_kj_per_mol": 360}
{"bond": "C-S", "radicals_formed": "[CH2]OC(=O)CO + [SH] (sulfanyl radical)", "bond_dissociation_enthalpy_kj_per_mol": 313}
{"bond": "C-H", "radicals_formed": "O=C([CH]O)OCS + [H] (hydrogen atom)", "bond_dissociation_enthalpy_kj_per_mol": 353}
{"bond": "O-H", "radicals_formed": "[O]CC(=O)OCS + [H] (hydrogen atom)", "bond_dissociation_enthalpy_kj_per_mol": 458}
{"bond": "C-H", "radicals_formed": "O=C(CO)O[CH]S + [H] (hydrogen atom)", "bond_dissociation_enthalpy_kj_per_mol": 407}
{"bond": "S-H", "radicals_formed": "O=C(CO)OC[S] + [H] (hydrogen atom)", "bond_dissociation_enthalpy_kj_per_mol": 368}

O=C(COO)OCCl

{"bond": "C-O", "radicals_formed": "[CH2]C(=O)OCCl + [O]O", "bond_dissociation_enthalpy_kj_per_mol": 265}
{"bond": "O-O", "radicals_formed": "[O]CC(=O)OCCl + [OH] (hydroxyl radical)", "bond_dissociation_enthalpy_kj_per_mol": 193}
{"bond": "C-O", "radicals_formed": "O=[C]COO + [O]CCl", "bond_dissociation_enthalpy_kj_per_mol": 397}
{"bond": "C-O", "radicals_formed": "[O]C(=O)COO + [CH2]Cl", "bond_dissociation_enthalpy_kj_per_mol": 364}
{"bond": "C-Cl", "radicals_formed": "[CH2]OC(=O)COO + [Cl] (chlorine atom)", "bond_dissociation_enthalpy_kj_per_mol": 337}
{"bond": "C-H", "radicals_formed": "O=C([CH]OO)OCCl + [H] (hydrogen atom)", "bond_dissociation_enthalpy_kj_per_mol": 379}
{"bond": "O-H", "radicals_formed": "[O]OCC(=O)OCCl + [H] (hydrogen atom)", "bond_dissociation_enthalpy_kj_per_mol": 372}
{"bond": "C-H", "radicals_formed": "O=C(COO)O[CH]Cl + [H] (hydrogen atom)", "bond_dissociation_enthalpy_kj_per_mol": 407}

O=C(CS)OCBr

{"bond": "C-C", "radicals_formed": "O=[C]OCBr + [CH2]S", "bond_dissociation_enthalpy_kj_per_mol": 361}
{"bond": "C-S", "radicals_formed": "[CH2]C(=O)OCBr + [SH] (sulfanyl radical)", "bond_dissociation_enthalpy_kj_per_mol": 287}
{"bond": "C-O", "radicals_formed": "O=[C]CS + [O]CBr", "bond_dissociation_enthalpy_kj_per_mol": 399}
{"bond": "C-O", "radicals_formed": "[O]C(=O)CS + [CH2]Br", "bond_dissociation_enthalpy_kj_per_mol": 362}
{"bond": "C-Br", "radicals_formed": "[CH2]OC(=O)CS + [Br] (bromine atom)", "bond_dissociation_enthalpy_kj_per_mol": 284}
{"bond": "C-H", "radicals_formed": "O=C([CH]S)OCBr + [H] (hydrogen atom)", "bond_dissociation_enthalpy_kj_per_mol": 349}
{"bond": "S-H", "radicals_formed": "O=C(C[S])OCBr + [H] (hydrogen atom)", "bond_dissociation_enthalpy_kj_per_mol": 367}
{"bond": "C-H", "radicals_formed": "O=C(CS)O[CH]Br + [H] (hydrogen atom)", "bond_dissociation_enthalpy_kj_per_mol": 417}

O=C(CS)OCCl

{"bond": "C-C", "radicals_formed": "O=[C]OCCl + [CH2]S", "bond_dissociation_enthalpy_kj_per_mol": 360}
{"bond": "C-S", "radicals_formed": "[CH2]C(=O)OCCl + [SH] (sulfanyl radical)", "bond_dissociation_enthalpy_kj_per_mol": 287}
{"bond": "C-O", "radicals_formed": "O=[C]CS + [O]CCl", "bond_dissociation_enthalpy_kj_per_mol": 399}
{"bond": "C-O", "radicals_formed": "[O]C(=O)CS + [CH2]Cl", "bond_dissociation_enthalpy_kj_per_mol": 360}
{"bond": "C-Cl", "radicals_formed": "[CH2]OC(=O)CS + [Cl] (chlorine atom)", "bond_dissociation_enthalpy_kj_per_mol": 344}
{"bond": "C-H", "radicals_formed": "O=C([CH]S)OCCl + [H] (hydrogen atom)", "bond_dissociation_enthalpy_kj_per_mol": 357}
{"bond": "S-H", "radicals_formed": "O=C(C[S])OCCl + [H] (hydrogen atom)", "bond_dissociation_enthalpy_kj_per_mol": 367}
{"bond": "C-H", "radicals_formed": "O=C(CS)O[CH]Cl + [H] (hydrogen atom)", "bond_dissociation_enthalpy_kj_per_mol": 413}

O=C(CS)OCF

{"bond": "C-C", "radicals_formed": "O=[C]OCF + [CH2]S", "bond_dissociation_enthalpy_kj_per_mol": 356}
{"bond": "C-S", "radicals_formed": "[CH2]C(=O)OCF + [SH] (sulfanyl radical)", "bond_dissociation_enthalpy_kj_per_mol": 287}
{"bond": "C-O", "radicals_formed": "O=[C]CS + [O]CF", "bond_dissociation_enthalpy_kj_per_mol": 390}
{"bond": "C-O", "radicals_formed": "[O]C(=O)CS + [CH2]F", "bond_dissociation_enthalpy_kj_per_mol": 392}
{"bond": "C-F", "radicals_formed": "[CH2]OC(=O)CS + [F] (fluorine atom)", "bond_dissociation_enthalpy_kj_per_mol": 480}
{"bond": "C-H", "radicals_formed": "O=C([CH]S)OCF + [H] (hydrogen atom)", "bond_dissociation_enthalpy_kj_per_mol": 349}
{"bond": "S-H", "radicals_formed": "O=C(C[S])OCF + [H] (hydrogen atom)", "bond_dissociation_enthalpy_kj_per_mol": 367}
{"bond": "C-H", "radicals_formed": "O=C(CS)O[CH]F + [H] (hydrogen atom)", "bond_dissociation_enthalpy_kj_per_mol": 426}

O=C(CS)OCS

{"bond": "C-C", "radicals_formed": "O=[C]OCS + [CH2]S", "bond_dissociation_enthalpy_kj_per_mol": 360}
{"bond": "C-S", "radicals_formed": "[CH2]C(=O)OCS + [SH] (sulfanyl radical)", "bond_dissociation_enthalpy_kj_per_mol": 288}
{"bond": "C-O", "radicals_formed": "O=[C]CS + [O]CS", "bond_dissociation_enthalpy_kj_per_mol": 412}
{"bond": "C-O", "radicals_formed": "[O]C(=O)CS + [CH2]S", "bond_dissociation_enthalpy_kj_per_mol": 348}
{"bond": "C-S", "radicals_formed": "[CH2]OC(=O)CS + [SH] (sulfanyl radical)", "bond_dissociation_enthalpy_kj_per_mol": 312}
{"bond": "C-H", "radicals_formed": "O=C([CH]S)OCS + [H] (hydrogen atom)", "bond_dissociation_enthalpy_kj_per_mol": 351}
{"bond": "S-H", "radicals_formed": "O=C(C[S])OCS + [H] (hydrogen atom)", "bond_dissociation_enthalpy_kj_per_mol": 367}
{"bond": "C-H", "radicals_formed": "O=C(CS)O[CH]S + [H] (hydrogen atom)", "bond_dissociation_enthalpy_kj_per_mol": 407}
{"bond": "S-H", "radicals_formed": "O=C(CS)OC[S] + [H] (hydrogen atom)", "bond_dissociation_enthalpy_kj_per_mol": 368}